Proton affinities (computed, gas phase, 298.15 K, ±0.5 kcal/mol)

**CC1(NO)CS1**

ion formed: atom; proton affinity (kcal/mol)
CC1([NH2+]O)CS1: N; 206.4

**CC1(O)CCCC(NO)CCC1**

CC1(O)CCCC([NH2+]O)CCC1: N; 227.4

**CC1(O)CCOC(Br)N1**

CC1(O)CCOC(Br)[NH2+]1: N; 208.9

**CC1(OC(C(=O)n2ncnn2)C(C)(C)C)CCCCNC1**

CC1(OC(C(=O)n2ncnn2)C(C)(C)C)CCCC[NH2+]C1: N; 238.1
CC1(OC(C(=O)n2nc[nH+]n2)C(C)(C)C)CCCCNC1: N; 207.2
CC1(OC(C(=O)n2nnc[nH+]2)C(C)(C)C)CCCCNC1: N; 203.3
CC1(OC(C(=[OH+])n2ncnn2)C(C)(C)C)CCCCNC1: O; 200.2